Geometry (calculated, gas phase, Å, at the energy minimum):

26
C10H6N6O4
N -0.5096 -0.2659 -2.1637
C 4.2081 1.6166 0.6630
C -4.0481 -1.5312 -0.0379
C -2.9313 -1.1351 -0.9318
H -1.1683 -0.5378 -2.8734
C 1.2823 0.4419 -1.3063
O -5.2215 -1.9085 1.6722
C -5.8879 -2.2260 0.5574
N 0.7147 0.1863 -2.4945
H 5.9594 2.3563 2.9312
H 3.2705 1.1790 -1.8159
C -0.7368 -0.3055 -0.8364
C 2.5727 0.9406 -1.0246
O -1.8760 -0.7184 -0.2133
N -3.9816 -1.4409 1.2639
H -6.8847 -2.6130 0.6755
N -5.2310 -2.0207 -0.5332
H 2.2155 0.9172 2.3536
H 4.9146 1.8575 -0.1280
C 1.9271 0.7745 1.3210
C 2.8896 1.1054 0.2996
O -2.9885 -1.1901 -2.1286
O 5.8343 2.2732 1.9833
N 0.7250 0.3123 1.0974
C 0.4190 0.1528 -0.2184
N 4.5326 1.7794 1.8880
SMILES: O=C(Oc1[nH]nc2cc(/C=N/O)cnc12)c1ncon1

44
C16H20N2O5S
O 0.2671 0.6455 0.1874
C -1.0907 2.8008 1.4379
H 2.3200 -0.6549 3.1322
C 0.2106 -0.9160 3.3694
H -1.1297 2.0743 2.2540
C 0.8822 -0.6024 0.0935
O -1.0248 -0.5620 2.7730
N 2.2834 -1.0668 -3.9793
H -0.0785 3.1888 1.3574
H -1.8970 4.5936 1.0176
H -1.1577 -1.0944 1.9828
C 1.5046 -1.1262 1.2238
O 2.8428 -1.6420 -4.9006
H -3.5189 2.5790 -0.7127
H -4.0945 3.9649 1.1520
H 0.7519 -3.7643 -2.7151
H -0.7488 -1.1140 -2.4429
H 0.2840 2.8769 -1.1449
H 0.2180 -0.4354 4.3461
C -3.3437 3.2147 1.3863
H 1.3468 0.6371 2.4302
H 2.4411 -3.3931 -3.0382
C 0.3140 -0.8615 -2.4370
N -2.0588 3.8523 1.6906
S -1.0342 2.9965 -1.3505
C -3.1041 2.2169 0.2271
H -3.5399 1.2401 0.4230
H 0.2704 -1.9974 3.5233
H 2.7870 -3.9484 -0.2081
H 2.6834 -2.7538 1.9523
C 1.6113 -2.4619 -1.2323
C -1.0820 0.6755 0.0474
C 2.1833 -2.3416 1.0853
C -1.5714 2.0972 0.1440
H 0.4099 0.1965 -2.6692
C 1.4157 -0.4424 2.5594
H 0.4784 -2.0057 -4.3234
O -1.7527 -0.3094 -0.1105
O 2.6578 -0.0230 -3.4731
C 1.0478 -1.7513 -3.4356
C 0.9300 -1.2553 -1.1251
H -3.6720 2.6744 2.2740
C 1.5133 -2.9854 -2.6421
C 2.2447 -3.0162 -0.1291
SMILES: O=C(Oc1c(CCO)ccc2c1C[C@@H]([N+](=O)[O-])C2)[C@@]1(S)CCNC1